# Computed isomers (gas phase, 298.15 K)

## C13H18N8O3 (±1 kcal/mol)

isomer                                                 ΔH relative to the lowest isomer listed (kcal/mol)
CO[C@@H]1C[C@](O)(NC(=O)c2nnc[nH]2)C[C@@H]1NCc1ccnnn1  0.0
O=C(N[C@@]12CCC[C@H]1CCNC2)c1cn(COc2nnno2)nn1          19.7
CNC1(C(=O)Nc2nnnn2C(=O)Cc2cnon2)CCCCC1                 25.2
CCOc1cncnc1/C=C(/C)N(CCO)c1nnn(/C=N\O)n1               46.5

## C10H18O (±0.2 kcal/mol)

isomer                ΔH relative to the lowest isomer listed (kcal/mol)
CC(C)/C=C(\O)CC1CCC1  0.0
CC(C)/C=C(/O)CC1CCC1  0.7

## C12H15NS (±0.2 kcal/mol)

isomer                         ΔH relative to the lowest isomer listed (kcal/mol)
C=C[C@@H](S/C=C/C)c1ccc(N)cc1  0.0
C=C[C@@H](S/C=C\C)c1ccc(N)cc1  0.1

## C20H25NOS (±1 kcal/mol)

isomer                                            ΔH relative to the lowest isomer listed (kcal/mol)
Sc1ccc2c(CN[C@@H]3CCC[C@@H]4OCCC[C@H]43)cccc2c1   0.0
C[C@@H](c1ccsc1)c1cccc2c1CC[C@@H]1CCNCOC[C@@H]21  15.4
CSc1ccccc1/C=C/[C@@H](C)Oc1ccncc1C(C)(C)C         19.4

## C10H11ClO2 (±0.2 kcal/mol)

isomer                       ΔH relative to the lowest isomer listed (kcal/mol)
C=C[C@@H](Cl)OC/C=C/c1ccco1  0.0
C=C[C@@H](Cl)OC/C=C\c1ccco1  2.2

## C10H11ClFN (±0.2 kcal/mol)

isomer                   ΔH relative to the lowest isomer listed (kcal/mol)
C/N=C(/CCF)c1ccc(Cl)cc1  0.0
C/N=C(\CCF)c1ccc(Cl)cc1  0.1

## C15H19N5O2S2 (±0.3 kcal/mol)

isomer                                                      ΔH relative to the lowest isomer listed (kcal/mol)
C#C[C@@H]1SCc2ncnnc2[C@@H]1S(=O)(=O)N[C@]12CCC[C@H]1NCC2    0.0
C#C[C@@H]1SCc2ncnnc2[C@@H]1S(=O)(=O)N[C@@]12CCC[C@@H]1NCC2  0.0
C#C[C@@H]1SCc2ncnnc2[C@@H]1S(=O)(=O)N[C@]12CCC[C@@H]1NCC2   8.3
C#C[C@@H]1SCc2ncnnc2[C@@H]1S(=O)(=O)N[C@@]12CCC[C@H]1NCC2   8.8

## C6H12O3S (±0.5 kcal/mol)

isomer                           ΔH relative to the lowest isomer listed (kcal/mol)
CS[C@@H](O)[C@@H](O)CC(C)=O      0.0
CS[C@@H](O)CC(=O)CCO             5.4
CS[C@@H](O)[C@@H](O)C[C@@H]1CO1  29.8
CSC[C@@H](O)[C@@H](O)[C@@H]1CO1  30.0